Calculated conformers of C=CO[C@H](/C=C\OC(C)=O)Oc1ccccc1 (isolated molecules, atoms numbered as in the SMILES, hydrogens last, machine-learned potential, ±0.1 kcal/mol)

{"conformer": "1", "shape": "C1-C2-O3-C4 -6°; C2-O3-C4-C5 -167°; O3-C4-C5-C6 119°; C5-C6-O7-C8 -176°; C6-O7-C8-C9 -179°", "delta_e_kcal_per_mol": 0.00}
{"conformer": "2", "shape": "C1-C2-O3-C4 -5°; C2-O3-C4-C5 -167°; O3-C4-C5-C6 119°; C5-C6-O7-C8 179°; C6-O7-C8-C9 178°", "delta_e_kcal_per_mol": 0.00}
{"conformer": "3", "shape": "C1-C2-O3-C4 -176°; C2-O3-C4-C5 -172°; O3-C4-C5-C6 119°; C5-C6-O7-C8 -180°; C6-O7-C8-C9 179°", "delta_e_kcal_per_mol": 1.00}
{"conformer": "4", "shape": "C1-C2-O3-C4 -173°; C2-O3-C4-C5 -77°; O3-C4-C5-C6 109°; C5-C6-O7-C8 176°; C6-O7-C8-C9 179°", "delta_e_kcal_per_mol": 1.25}
{"conformer": "5", "shape": "C1-C2-O3-C4 178°; C2-O3-C4-C5 -172°; O3-C4-C5-C6 149°; C5-C6-O7-C8 162°; C6-O7-C8-C9 -178°", "delta_e_kcal_per_mol": 1.30}